Computed geometry and vibrations (gas phase, Å, at the energy minimum):

**CC[C@@H](Br)CCc1ccc(Cl)cc1, C11H14BrCl**

Vibrational wavenumbers, cm⁻¹: 25, 38, 42, 90, 123, 128, 182, 214, 252, 268, 311, 341, 377, 394, 416, 434, 470, 544, 557, 642, 646, 729, 782, 804, 829, 844, 864, 930, 962, 966, 984, 1004, 1036, 1060, 1084, 1116, 1120, 1132, 1136, 1170, 1197, 1226, 1236, 1260, 1308, 1317, 1328, 1338, 1373, 1383, 1408, 1421, 1439, 1472, 1485, 1496, 1505, 1514, 1532, 1620, 1647, 3015, 3024, 3043, 3051, 3070, 3074, 3098, 3105, 3117, 3133, 3170, 3182, 3210, 3211
Zero-point energy: 587 kJ/mol
Entropy at 298.15 K (vibrations below 60 cm^-1 counted as 60): 494.1 J/(mol K)
Rotational constants (GHz): 0.936, 0.220, 0.219

27
CC[C@@H](Br)CCc1ccc(Cl)cc1
C 1.2865 0.8436 0.6969
C -3.0013 -1.8163 -1.1444
H -0.0248 -2.1544 1.8173
C 0.8409 3.0062 -0.3089
H 0.3569 0.1965 2.5059
H -3.8032 -1.4651 -0.4985
H 1.8655 -0.6230 2.1365
H 2.8913 -0.2628 -0.2053
H -2.7753 -1.0261 -1.8608
Br -2.3632 -0.2659 1.7040
H 0.2769 3.9264 -0.3451
C 0.9481 -0.2294 1.6959
H -1.9994 -2.9574 0.3938
H -0.9578 -0.1824 -0.3137
C 0.1814 -1.3928 1.0628
C -1.1152 -1.0108 0.3757
C -1.7662 -2.1805 -0.3369
H 3.3978 1.4583 -1.9082
C 2.3093 0.6502 -0.2331
H -0.2420 2.1965 1.3516
H -3.3640 -2.6794 -1.6996
Cl 2.2248 3.9922 -2.4087
H -1.0036 -2.5925 -1.0049
H 0.8123 -1.8576 0.2981
C 1.8618 2.7843 -1.2211
C 0.5593 2.0316 0.6431
C 2.6034 1.6103 -1.1926

**CC[C@@H](Br)CN, C4H10BrN**

Vibrational wavenumbers, cm⁻¹: 96, 127, 180, 203, 229, 290, 339, 413, 481, 553, 787, 867, 898, 933, 1022, 1052, 1103, 1118, 1155, 1168, 1253, 1299, 1321, 1385, 1401, 1403, 1421, 1478, 1488, 1506, 1514, 1669, 3020, 3033, 3043, 3068, 3078, 3094, 3118, 3132, 3500, 3585
Zero-point energy: 370 kJ/mol
Entropy at 298.15 K (vibrations below 60 cm^-1 counted as 60): 370.1 J/(mol K)
Rotational constants (GHz): 2.348, 1.899, 1.119

16
CC[C@@H](Br)CN
H -0.7609 1.9492 -2.1722
C -0.1853 0.2996 -0.0313
H 1.6625 0.8519 -0.9542
H 1.3277 -0.9235 0.8457
Br -0.0678 1.6738 1.3693
C 0.6135 0.7662 -1.2413
H -0.5806 -0.9466 2.4866
H -1.2492 0.2653 -0.2664
H -1.5985 -1.7338 1.2819
H 0.3089 -1.7260 -0.3367
H -0.1973 -2.5778 1.9374
N 0.2020 2.0075 -1.8672
H 0.2499 2.7624 -1.1950
C 0.2950 -1.0324 0.5100
H 0.5504 -0.0304 -1.9874
C -0.5702 -1.6055 1.6208

**CC[C@@H](Br)N(C)C, C5H12BrN**

Vibrational wavenumbers, cm⁻¹: 106, 120, 159, 181, 198, 221, 227, 260, 332, 405, 436, 543, 605, 766, 853, 932, 1033, 1065, 1078, 1103, 1126, 1166, 1178, 1185, 1255, 1310, 1354, 1381, 1415, 1436, 1444, 1482, 1489, 1498, 1502, 1508, 1510, 1520, 1529, 3000, 3004, 3044, 3074, 3095, 3104, 3108, 3121, 3130, 3135, 3138, 3148
Zero-point energy: 443 kJ/mol
Entropy at 298.15 K (vibrations below 60 cm^-1 counted as 60): 396.7 J/(mol K)
Rotational constants (GHz): 2.065, 1.243, 0.922

19
CC[C@@H](Br)N(C)C
H -1.4628 0.2128 -2.0978
H -1.7343 -0.8065 -0.7103
H 0.5035 -1.9102 -1.0708
H 0.6646 1.9417 1.8711
H 1.9922 0.7604 1.9700
C -0.9558 -0.3167 -1.2932
H -0.9770 -0.0620 2.1215
Br -1.7370 2.0606 0.1475
C 0.0242 -1.3372 -1.8621
C 1.2906 1.2493 1.2976
H 0.5138 -1.0189 2.2729
N 0.4880 0.2418 0.6287
C -0.2104 -0.6161 1.5685
H 0.8094 -0.8456 -2.4360
H -0.4939 -2.0291 -2.5243
H -0.6808 -1.4476 1.0517
H 1.8511 1.8185 0.5589
C -0.2488 0.7190 -0.4472
H 0.3633 1.3857 -1.0465

**CC[C@@H](Br)SC, C4H9BrS**

Vibrational wavenumbers, cm⁻¹: 81, 100, 158, 172, 195, 225, 276, 359, 384, 548, 740, 791, 805, 924, 981, 987, 1052, 1104, 1128, 1195, 1253, 1317, 1357, 1382, 1420, 1473, 1486, 1491, 1505, 1514, 3039, 3044, 3047, 3084, 3099, 3120, 3136, 3139, 3152
Zero-point energy: 325 kJ/mol
Entropy at 298.15 K (vibrations below 60 cm^-1 counted as 60): 387.1 J/(mol K)
Rotational constants (GHz): 2.041, 1.456, 0.917

15
CC[C@@H](Br)SC
Br -1.7551 1.0551 -0.3496
H 0.3356 -1.2282 -2.3557
H 1.4843 2.4140 1.0171
C -0.1833 -1.3505 -0.2581
C 0.7246 2.1395 1.7458
H -0.9733 -1.7660 0.3686
H 0.7546 -1.8172 0.0528
H 0.6551 0.6179 -0.6238
C -0.0524 0.1316 0.0445
H -0.4624 -2.7280 -1.8900
H 1.0740 2.3988 2.7419
H -0.2041 2.6649 1.5378
S 0.4497 0.3634 1.7407
C -0.4461 -1.6523 -1.7250
H -1.4009 -1.2430 -2.0470

**CC[C@@H](Br)c1ccc(Cl)cc1, C9H10BrCl**

Vibrational wavenumbers, cm⁻¹: 34, 54, 106, 138, 166, 171, 239, 287, 318, 336, 383, 414, 472, 529, 632, 653, 697, 743, 784, 835, 840, 852, 925, 964, 983, 1034, 1047, 1098, 1110, 1122, 1135, 1198, 1203, 1240, 1270, 1313, 1329, 1357, 1382, 1416, 1443, 1495, 1505, 1513, 1531, 1622, 1646, 3040, 3056, 3094, 3107, 3120, 3128, 3180, 3188, 3213, 3214
Zero-point energy: 436 kJ/mol
Entropy at 298.15 K (vibrations below 60 cm^-1 counted as 60): 446.9 J/(mol K)
Rotational constants (GHz): 1.320, 0.313, 0.281

21
CC[C@@H](Br)c1ccc(Cl)cc1
C 0.2514 2.1547 -0.5471
H -2.2002 -0.5564 0.6658
H 1.5198 -0.3642 -1.4395
C 0.3210 -2.7939 0.5723
H -0.6057 2.5418 1.4064
H 0.7264 1.3877 1.4273
Br -0.9476 1.0458 -2.8817
H 2.1458 -2.5764 -0.5305
H -1.5746 -2.7779 1.5672
C -0.9034 -2.2416 0.9135
C 1.2004 -2.1236 -0.2716
Cl 0.7651 -4.3430 1.2022
C -1.2458 -0.9934 0.4027
C 0.8446 -0.8803 -0.7704
H 1.0514 3.1085 1.2183
C 0.3629 2.3045 0.9655
C -0.7459 1.0695 -0.9228
H -1.7389 1.3326 -0.5658
H -0.0708 3.0926 -0.9984
H 1.2234 1.9119 -0.9780
C -0.3792 -0.2988 -0.4352

**CC[C@@H](N)Br, C3H8BrN**

Vibrational wavenumbers, cm⁻¹: 107, 200, 230, 279, 341, 382, 489, 521, 795, 822, 884, 1048, 1057, 1092, 1180, 1225, 1258, 1313, 1371, 1423, 1442, 1484, 1506, 1516, 1673, 3037, 3045, 3080, 3118, 3133, 3138, 3527, 3620
Zero-point energy: 295 kJ/mol
Entropy at 298.15 K (vibrations below 60 cm^-1 counted as 60): 341.6 J/(mol K)
Rotational constants (GHz): 3.919, 2.270, 1.526

13
CC[C@@H](N)Br
H 0.0882 -0.3628 1.5328
N 1.5602 -1.2469 0.4017
Br 1.4408 1.5954 0.8293
H -0.7445 -1.1751 -0.7225
H 2.2230 -1.2861 1.1615
C 0.5955 -0.2359 0.5817
H -2.0936 0.5213 0.5383
C -0.3729 -0.1585 -0.5775
H -2.2208 0.7564 -1.2022
H 2.0656 -1.1342 -0.4662
C -1.5355 0.7941 -0.3575
H 0.1829 0.1137 -1.4771
H -1.1891 1.8184 -0.2422